Effects of one substituent, computed (isolated molecules)

**Length of the C-C bond**

substituent	molecule	length of the C-C bond (Å)
chloro	N#CCC(=S)OCCl	1.512
fluoro	N#CCC(=S)OCF	1.512
hydroxy	N#CCC(=S)OCO	1.514
chloromethyl	N#CCC(=S)OCCCl	1.514
H	COC(=S)CC#N	1.515
methylthio	CSCOC(=S)CC#N	1.515
ethyl	CCCOC(=S)CC#N	1.516
tert-butyl	CC(C)(C)COC(=S)CC#N	1.517

**Length of the C=O bond**

substituent	molecule	length of the C=O bond (Å)
cyano	N#CCNC(=O)CBr	1.216
methoxy	COCNC(=O)CBr	1.218
dimethylamino	CN(C)CNC(=O)CBr	1.219
carboxy	O=C(O)CNC(=O)CBr	1.220
benzyl	O=C(CBr)NCCc1ccccc1	1.220
isopropyl	CC(C)CNC(=O)CBr	1.221
amino	NCNC(=O)CBr	1.222
trimethylsilyl	C[Si](C)(C)CNC(=O)CBr	1.222